Electron affinities of radicals (calculated, isolated molecules, 298.15 K, machine-learned potential, ±2 kJ/mol):

radical: anion; electron affinity (kJ/mol)
[O]Cc1cscc1F: [O-]Cc1cscc1F; 221
[O]Cc1cscc1Cl: [O-]Cc1cscc1Cl; 223
[O]c1cscc1C(F)(F)F: [O-]c1cscc1C(F)(F)F; 245
[O]Cc1cscc1CO: [O-]Cc1cscc1CO; 282